Geometry (calculated, isolated molecules, Å, at the energy minimum):

N#COCCc1[nH]nnc1F, C5H5FN4O:

Rotational constants (GHz): 2.014, 0.839, 0.651

16
N#COCCc1[nH]nnc1F
H 0.366 1.976 0.365
N 2.146 -1.782 -1.129
H 2.114 0.725 1.563
H -0.137 -1.226 -1.687
F -2.491 1.535 0.764
C -2.046 0.597 -0.052
C -0.736 0.327 -0.354
H 1.264 0.943 -0.729
C 0.546 0.936 0.092
H 0.493 0.296 2.165
C 1.818 -1.486 -0.054
N -2.147 -1.027 -1.434
N -0.869 -0.703 -1.227
N -2.879 -0.220 -0.707
C 1.159 0.270 1.310
O 1.397 -1.163 1.114

N#COCCc1cccc(/C=N/O)c1S, C10H10N2O2S:

Rotational constants (GHz): 1.102, 0.303, 0.255

25
N#COCCc1cccc(/C=N/O)c1S
C -0.520 -1.733 -1.251
H 1.054 2.559 -2.058
C 0.607 1.877 -1.350
C -0.258 -0.317 -0.813
C -0.264 1.433 0.878
O 1.867 -2.335 -1.370
C -0.504 2.051 2.181
H -1.504 1.840 4.964
H 0.341 -3.717 -1.131
C 0.564 -2.700 -0.814
C 0.314 0.571 -1.718
H -0.210 3.094 2.278
H 0.540 3.308 0.236
H -1.464 -2.103 -0.846
C 0.318 2.292 -0.064
C 1.893 -2.274 -2.655
S -1.292 -1.095 1.553
N 1.929 -2.195 -3.814
H 0.534 0.227 -2.720
O -1.103 2.369 4.271
N -1.024 1.475 3.198
H -1.388 -0.296 2.629
H 0.731 -2.670 0.258
C -0.555 0.106 0.496
H -0.608 -1.767 -2.338

N#COCSc1c(CO)ccc(S(=O)(=O)Nc2ncsn2)c1O, C11H10N4O5S3:

Rotational constants (GHz): 0.282, 0.195, 0.163

33
N#COCSc1c(CO)ccc(S(=O)(=O)Nc2ncsn2)c1O
S 2.742 0.565 1.221
N 0.382 3.015 -0.320
H 0.665 0.677 2.401
O 1.865 2.087 -2.740
C -2.903 -0.636 0.368
H -1.922 1.792 2.190
C -2.416 1.129 1.497
H 0.855 -0.208 -3.244
C 0.775 -1.199 0.511
H -0.743 -1.931 -2.444
N -2.773 -1.954 -0.042
C -0.065 -1.443 -1.758
H 0.115 -2.150 2.001
C 1.660 -0.202 0.043
H -3.324 -2.209 -0.849
H 1.231 2.579 -2.203
N -3.850 0.106 -0.159
S -1.392 -2.853 0.104
C 1.557 1.292 2.331
H 2.024 1.424 3.300
C 2.573 1.244 -1.859
C 1.685 0.152 -1.305
S -3.739 1.590 0.540
O 0.821 -1.504 1.813
H 3.374 0.790 -2.443
O -1.587 -3.901 -0.837
N -2.060 -0.118 1.306
C 0.829 -0.497 -2.205
C 0.751 2.824 0.764
C -0.110 -1.784 -0.402
O 1.144 2.666 1.975
H 3.030 1.808 -1.047
O -1.193 -3.149 1.491

N#COCc1c(NO)nnc(CCO)c1[N+](=O)[O-], C8H9N5O5:

Rotational constants (GHz): 0.607, 0.319, 0.260

27
N#COCc1c(NO)nnc(CCO)c1[N+](=O)[O-]
C 0.059 1.101 0.440
O 0.268 -4.097 -0.924
N -3.060 1.488 2.147
C -0.140 -1.902 -1.917
C -2.097 2.112 1.977
O 1.611 2.242 2.598
H 1.027 2.822 3.097
C 0.122 -1.035 -0.716
C -0.211 0.325 -0.661
O -1.899 0.443 -2.208
H 0.534 -3.687 -2.874
N 1.025 -0.883 1.407
N -0.854 0.938 -1.826
H 0.076 -1.333 -2.824
H -1.202 -2.153 -1.948
O -0.285 1.901 -2.323
H 0.505 3.203 0.538
C -0.354 2.543 0.537
O -1.021 2.812 1.803
C 0.679 -3.187 -1.918
H 1.608 0.369 3.232
H -1.032 2.822 -0.264
C 0.706 0.403 1.482
H 1.742 -2.948 -1.821
N 0.981 0.978 2.720
H 0.488 -3.685 -0.083
N 0.723 -1.593 0.328